Conformers, calculated (isolated molecules, atoms numbered as in the SMILES, hydrogens last, ±0.1 kcal/mol)

**C#C[C@@]1(OC(=O)c2n[nH]c(C(C)C)n2)C[C@]1(C#C)OC(F)(F)F**

| conformer | shape | relative energy (kcal/mol) |
| --- | --- | --- |
| 1 | C2-C3-O4-C5 -70°; C3-O4-C5-O6 3°; O4-C5-C7-N8 -176°; N9-C10-C11-C12 117°; C15-C16-O19-C20 65° | 0.00 |
| 2 | C2-C3-O4-C5 80°; C3-O4-C5-O6 0°; O4-C5-C7-N8 -1°; N9-C10-C11-C12 118°; C15-C16-O19-C20 -156° | 0.05 |
| 3 | C2-C3-O4-C5 79°; C3-O4-C5-O6 -1°; O4-C5-C7-N8 175°; N9-C10-C11-C12 118°; C15-C16-O19-C20 -155° | 0.07 |
| 4 | C2-C3-O4-C5 79°; C3-O4-C5-O6 -1°; O4-C5-C7-N8 174°; N9-C10-C11-C12 111°; C15-C16-O19-C20 -155° | 0.10 |

**C#C[C@@]1(O[C@@](C)(N)SC)C[C@H](C(N)=O)[C@@H](C(=O)O)S1**

| conformer | shape | relative energy (kcal/mol) |
| --- | --- | --- |
| 1 | C2-C3-O4-C5 -50°; C3-O4-C5-C6 -146°; O4-C5-N7-H24 94°; O4-C5-S8-C9 46°; C10-C11-C12-N13 -179°; hydrogen bond N13-H···O17 1.95 Å | 0.00 |
| 2 | C2-C3-O4-C5 -46°; C3-O4-C5-C6 -38°; O4-C5-N7-H24 -179°; O4-C5-S8-C9 60°; C10-C11-C12-N13 156°; hydrogen bond N13-H···O17 2.19 Å | 2.15 |
| 3 | C2-C3-O4-C5 -70°; C3-O4-C5-C6 30°; O4-C5-N7-H24 53°; O4-C5-S8-C9 -175°; C10-C11-C12-N13 158°; hydrogen bond N13-H···O17 2.20 Å | 3.01 |
| 4 | C2-C3-O4-C5 -54°; C3-O4-C5-C6 70°; O4-C5-N7-H24 -67°; O4-C5-S8-C9 -67°; C10-C11-C12-N13 -1°; hydrogen bond N13-H···O4 1.95 Å | 3.06 |
| 5 | C2-C3-O4-C5 -44°; C3-O4-C5-C6 -44°; O4-C5-N7-H24 169°; O4-C5-S8-C9 -55°; C10-C11-C12-N13 158°; hydrogen bond N13-H···O17 2.18 Å | 3.30 |

**C#C[C@@]1(O[C@@](C)(N)SC)C[C@H](C(N)=O)[C@H](C(=O)O)S1**

| conformer | shape | relative energy (kcal/mol) |
| --- | --- | --- |
| 1 | C2-C3-O4-C5 -71°; C3-O4-C5-C6 -104°; O4-C5-N7-H24 50°; O4-C5-S8-C9 -70°; C10-C11-C12-N13 62° | 0.00 |
| 2 | C2-C3-O4-C5 -100°; C3-O4-C5-C6 166°; O4-C5-N7-H24 -60°; O4-C5-S8-C9 67°; C10-C11-C12-N13 145° | 0.08 |
| 3 | C2-C3-O4-C5 -47°; C3-O4-C5-C6 -37°; O4-C5-N7-H24 61°; O4-C5-S8-C9 60°; C10-C11-C12-N13 37° | 0.52 |
| 4 | C2-C3-O4-C5 72°; C3-O4-C5-C6 -155°; O4-C5-N7-H24 65°; O4-C5-S8-C9 43°; C10-C11-C12-N13 -160° | 1.29 |
| 5 | C2-C3-O4-C5 45°; C3-O4-C5-C6 36°; O4-C5-N7-H24 55°; O4-C5-S8-C9 -176°; C10-C11-C12-N13 21° | 1.69 |